Bond lengths and angles of CO[C@H]1C[C@H]1c1ccc(F)cc1 (computed, isolated molecules, atoms numbered as in the SMILES, hydrogens last):

bond: length (Å)
- C1-O2: 1.417
- O2-C3: 1.386
- C3-C4: 1.482
- C4-C5: 1.515
- C5-C6: 1.483
- C6:C7: 1.397
- C7:C8: 1.390
- C8:C9: 1.382
- C9-F10: 1.345
- C9:C11: 1.381
- C11:C12: 1.390
- C5-C3: 1.520
- C12:C6: 1.397

angle: value (degrees)
- C1-O2-C3: 111.2
- O2-C3-C4: 116.5
- O2-C3-C5: 119.2
- C4-C3-C5: 60.6
- C3-C4-C5: 60.9
- C4-C5-C6: 122.2
- C4-C5-C3: 58.5
- C6-C5-C3: 121.6
- C5-C6-C7: 123.2
- C5-C6-C12: 118.6
- C7-C6-C12: 118.2
- C6-C7-C8: 121.0
- C7-C8-C9: 118.9
- C8-C9-F10: 119.0